Calculated electron affinities of radicals (gas phase, 298.15 K, machine-learned potential, ±0.03 eV)

radical: anion, electron affinity (eV)
N#C[C](N)C(=O)NCCc1ccccc1: N#C[C-](N)C(=O)NCCc1ccccc1, 1.985
N#CC([NH])C(=O)NCCc1ccccc1: N#CC([NH-])C(=O)NCCc1ccccc1, 2.324
N#CC(N)C(=O)[N]CCc1ccccc1: N#CC(N)C(=O)[N-]CCc1ccccc1, 3.512
N#C[C](N)C(=O)NCF: N#C[C-](N)C(=O)NCF, 2.452
N#CC([NH])C(=O)NCF: N#CC([NH-])C(=O)NCF, 2.552
N#CC(N)C(=O)[N]CF: N#CC(N)C(=O)[N-]CF, 3.802
N#C[C](N)C(=O)NCc1ccccc1: N#C[C-](N)C(=O)NCc1ccccc1, 1.911
N#CC([NH])C(=O)NCc1ccccc1: N#CC([NH-])C(=O)NCc1ccccc1, 2.418
N#CC(N)C(=O)[N]Cc1ccccc1: N#CC(N)C(=O)[N-]Cc1ccccc1, 3.558